Reaction enthalpies from bond strengths (computed, gas phase, 298.15 K, bond dissociation enthalpies in kcal/mol, ±0.5 kcal/mol)

CCc1nc(OC)co1 + F → CF + CCc1nc(O)co1
Broken: C-O in CCc1nc(OC)co1 57.6, F-H in F 136.3
Formed: C-F in CF 110.3, O-H in CCc1nc(O)co1 81.3
ΔH = 193.9 - 191.6 = 2.3 kcal/mol